## Reaction thermochemistry, calculated (isolated molecules, 298.15 K, ±0.4 to 1 kcal/mol)

reaction: heat of reaction (kcal/mol)
- NC(=O)CC(=O)OCB(O)O + chlorine, ClCl → NC(=O)CC(=O)OC(Cl)B(O)O + hydrogen chloride, Cl: -27.1
- NC(=O)CC(=O)OCB(O)O + methane, C → CCC(=O)OCB(O)O + formamide, NC=O: 10.1
- NC(=O)CC(=O)OCB(O)O + water, O → ammonia, N + O=C(O)CC(=O)OCB(O)O: 2.4
- NC(=O)CC(=O)OCB(O)O + water, O → NC(=O)CC(=O)O + OCB(O)O: 6.0
- NC(=O)CC(=O)OCB(O)O + chlorine, ClCl → NC(=O)C(Cl)C(=O)OCB(O)O + hydrogen chloride, Cl: -20.2
- NC(=O)CC(=O)OCB(O)O + methane, C → CCC(N)=O + O=COCB(O)O: 11.8
- CC(C)(C)CN(C=O)CCCO + water, O → CC(C)(C)CNCCCO + formic acid, O=CO: 10.3
- CC(C)(C)CN(C=O)CCCO + methane, C → ethane, CC + CC(C)CN(C=O)CCCO: 5.2
- CC(C)(C)CN(C=O)CCCO → CC(C)(C)CN(C=O)CCC=O + hydrogen, [H][H]: 19.5
- CC(C)(C)CN(C=O)CCCO + chlorine, ClCl → CC(C)(C)CN(C=O)CCC(O)Cl + hydrogen chloride, Cl: -32.6
- CC(C)(C)CN(C=O)CCCO + hydrogen peroxide, OO → CC(C)(C)CN(CCCO)C(=O)O + water, O: -79.1
- CC(C)(C)CN(C=O)CCCO → C=CCN(C=O)CC(C)(C)C + water, O: 12.7
- CC(C)(C)CN(C=O)CCCO + chlorine, ClCl → CC(C)(CCl)CN(C=O)CCCO + hydrogen chloride, Cl: -25.9
- CC(=O)NC1CCCCC1C(C)C + water, O → acetic acid, CC(=O)O + CC(C)C1CCCCC1N: 6.6
- CC(=O)NC1CCCCC1C(C)C + chlorine, ClCl → CC(=O)NC1CCCCC1(Cl)C(C)C + hydrogen chloride, Cl: -34.4
- CC(=O)NC1CCCCC1C(C)C + methane, C → ethane, CC + CC(C)C1CCCCC1NC=O: 8.8
- CC(=O)NC1CCCCC1C(C)C + chlorine, ClCl → CC(=O)NC1CCCCC1C(C)(C)Cl + hydrogen chloride, Cl: -32.3
- CC(=O)NC1CCCCC1C(C)C + methane, C → ethane, CC + CCC1CCCCC1NC(C)=O: 3.6
- FC(F)(F)CNCC(F)(F)F + chlorine, ClCl → FC(F)(F)CNC(Cl)C(F)(F)F + hydrogen chloride, Cl: -28.8
- FC(F)(F)CNCC(F)(F)F + methane, C → CCNCC(F)(F)F + fluoroform, FC(F)F: 7.3
- FC(F)(F)CNCC(F)(F)F + methane, C → CC(F)(F)F + CNCC(F)(F)F: 1.0
- CCC#CCO + methane, C → CC#CCC + methanol, CO: 2.8
- CCC#CCO + methane, C → hydroxymethylacetylene, C#CCO + propane, CCC: 6.8
- CCC#CCO → CCC#CC=O + hydrogen, [H][H]: 17.7
- CCC#CCO + chlorine, ClCl → CC(Cl)C#CCO + hydrogen chloride, Cl: -27.5
- CCC#CCO + chlorine, ClCl → OCC#CCCCl + hydrogen chloride, Cl: -28.1
- CCC#CCO + hydrogen, [H][H] → CCC=CCO: -40.7
- COc1ncccc1F + chlorine, ClCl → COc1nccc(Cl)c1F + hydrogen chloride, Cl: -26.6
- COc1ncccc1F + chlorine, ClCl → Fc1cccnc1OCCl + hydrogen chloride, Cl: -29.0
- COc1ncccc1F + nitric acid, O[N+](=O)[O-] → COc1ncc([N+](=O)[O-])cc1F + water, O: -28.3
- COc1ncccc1F + nitric acid, O[N+](=O)[O-] → COc1nc([N+](=O)[O-])ccc1F + water, O: -28.7
- COc1ncccc1F + chlorine, ClCl → COc1nc(Cl)ccc1F + hydrogen chloride, Cl: -29.8
- CC(C)(C)N1CCC(CO)C1 → CC(C)(C)N1CCC(C=O)C1 + hydrogen, [H][H]: 19.2
- CC(C)(C)N1CCC(CO)C1 + chlorine, ClCl → CC(C)(C)N1CC(CO)CC1Cl + hydrogen chloride, Cl: -34.7
- CC(C)(C)N1CCC(CO)C1 + methane, C → CC1CCN(C(C)(C)C)C1 + methanol, CO: 8.9
- CC(C)(C)N1CCC(CO)C1 + chlorine, ClCl → CC(C)(CCl)N1CCC(CO)C1 + hydrogen chloride, Cl: -28.1
- CC(C)(C)N1CCC(CO)C1 → C=C1CCN(C(C)(C)C)C1 + water, O: 9.9
- C=CCC(OC(C)=O)C1CO1 + 1,3-butadiene, C=CC=C → CC(=O)OC(CC1CC=CCC1)C1CO1: -39.9
- C=CCC(OC(C)=O)C1CO1 + methane, C → C=CCCOC(C)=O + methyloxirane, CC1CO1: 5.0
- C=CCC(OC(C)=O)C1CO1 + water, O → CC(=O)OC(CCCO)C1CO1: -8.7
- C=CCC(OC(C)=O)C1CO1 + hydrogen chloride, Cl → CC(=O)OC(CCCCl)C1CO1: -15.1
- C=CCC(OC(C)=O)C1CO1 + methane, C → C=CCC(OC=O)C1CO1 + ethane, CC: 10.2
- C=CCC(OC(C)=O)C1CO1 + water, O → CC(=O)OC(CC(C)O)C1CO1: -11.8
- C=CCC(OC(C)=O)C1CO1 + hydrogen bromide, Br → CC(=O)OC(CCCBr)C1CO1: -17.1
- C=CCC(OC(C)=O)C1CO1 + bromine, BrBr → CC(=O)OC(CC(Br)CBr)C1CO1: -28.8
- CCc1ccnc(NC(C)=O)c1 + chlorine, ClCl → CC(=O)Nc1cc(CCCl)ccn1 + hydrogen chloride, Cl: -28.3
- CCc1ccnc(NC(C)=O)c1 + chlorine, ClCl → CCc1cc(NC(C)=O)ncc1Cl + hydrogen chloride, Cl: -28.9
- CCc1ccnc(NC(C)=O)c1 + chlorine, ClCl → CCc1cc(Cl)nc(NC(C)=O)c1 + hydrogen chloride, Cl: -30.9
- CCc1ccnc(NC(C)=O)c1 + nitric acid, O[N+](=O)[O-] → CCc1cc(NC(C)=O)ncc1[N+](=O)[O-] + water, O: -27.4
- CCc1ccnc(NC(C)=O)c1 + nitric acid, O[N+](=O)[O-] → CCc1ccnc(NC(C)=O)c1[N+](=O)[O-] + water, O: -21.3
- CCc1ccnc(NC(C)=O)c1 + methane, C → ethane, CC + CC(=O)Nc1cc(C)ccn1: 2.6
- CCc1ccnc(NC(C)=O)c1 + chlorine, ClCl → CC(=O)Nc1cc(C(C)Cl)ccn1 + hydrogen chloride, Cl: -29.4
- CCc1ccnc(NC(C)=O)c1 + water, O → acetic acid, CC(=O)O + CCc1ccnc(N)c1: 2.0
- CC(=O)C(=O)CCC=O + hydroxylamine, NO → CC(=O)C(=O)CCC=NO + water, O: -12.1
- CC(=O)C(=O)CCC=O + water, O → CC(=O)C(=O)CCC(O)O: -8.1
- CC(=O)C(=O)CCC=O + hydrogen, [H][H] → CC(=O)C(O)CCC=O: -18.9
- CC(=O)C(=O)CCC=O + methylamine, CN → CN=C(C)C(=O)CCC=O + water, O: -4.5
- CC(=O)C(=O)CCC=O + methane, C → ethane, CC + O=CCCC(=O)C=O: 11.2
- CC(=O)C(=O)CCC=O + chlorine, ClCl → O=CCCC(=O)C(=O)CCl + hydrogen chloride, Cl: -23.7
- CC(=O)C(=O)CCC=O + hydrogen peroxide, OO → CC(=O)C(=O)CCC(=O)O + water, O: -88.5
- CC(=O)C(=O)CCC=O + chlorine, ClCl → CC(=O)C(=O)C(Cl)CC=O + hydrogen chloride, Cl: -25.9
- O=C(O)CCc1cccc(-c2ccco2)c1 + chlorine, ClCl → O=C(O)C(Cl)Cc1cccc(-c2ccco2)c1 + hydrogen chloride, Cl: -26.2
- O=C(O)CCc1cccc(-c2ccco2)c1 + methane, C → acetic acid, CC(=O)O + CCc1cccc(-c2ccco2)c1: 2.9
- O=C(O)CCc1cccc(-c2ccco2)c1 + methane, C → CCCc1cccc(-c2ccco2)c1 + formic acid, O=CO: 10.0
- O=C(O)CCc1cccc(-c2ccco2)c1 + nitric acid, O[N+](=O)[O-] → O=C(O)CCc1ccc([N+](=O)[O-])c(-c2ccco2)c1 + water, O: -25.2
- O=C(O)CCc1cccc(-c2ccco2)c1 + chlorine, ClCl → O=C(O)CC(Cl)c1cccc(-c2ccco2)c1 + hydrogen chloride, Cl: -28.8
- O=C(O)CCc1cccc(-c2ccco2)c1 + methanol, CO → COC(=O)CCc1cccc(-c2ccco2)c1 + water, O: -5.0
- O=C(O)CCc1cccc(-c2ccco2)c1 + nitric acid, O[N+](=O)[O-] → O=C(O)CCc1cccc(-c2occc2[N+](=O)[O-])c1 + water, O: -26.4
- O=C(O)CCc1cccc(-c2ccco2)c1 → CCc1cccc(-c2ccco2)c1 + carbon dioxide, O=C=O: -6.2
- CC(CCl)O[N+](=O)[O-] + water, O → CC(CO)O[N+](=O)[O-] + hydrogen chloride, Cl: 4.1
- CC(CCl)O[N+](=O)[O-] + chlorine, ClCl → O=[N+]([O-])OC(CCl)CCl + hydrogen chloride, Cl: -25.5
- CC(CCl)O[N+](=O)[O-] + chlorine, ClCl → CC(Cl)(CCl)O[N+](=O)[O-] + hydrogen chloride, Cl: -26.9
- CC(CCl)O[N+](=O)[O-] + methane, C → chloroethane, CCCl + ethyl nitrate, CCO[N+](=O)[O-]: 3.8
- CC(CCl)O[N+](=O)[O-] + water, O → CC(O)CCl + nitric acid, O[N+](=O)[O-]: 2.8
- CC(CCl)O[N+](=O)[O-] → C=C(C)O[N+](=O)[O-] + hydrogen chloride, Cl: 14.0